Calculated electron affinities of radicals (isolated molecules, 298.15 K, ±0.6 kcal/mol):

radical	anion	electron affinity (kcal/mol)
CN(C)c1oc(C(F)(F)F)cc1[O]	CN(C)c1oc(C(F)(F)F)cc1[O-]	37.9